Calculated conformers (isolated molecules, atoms numbered as in the SMILES, hydrogens last, machine-learned potential, ±0.1 kcal/mol)

**CC(=O)Oc1ccc(C=O)nc1**

| conformer | shape | relative energy (kcal/mol) |
| --- | --- | --- |
| 1 | C1-C2-O4-C5 180°; C2-O4-C5-C6 -127°; C7-C8-C9-O10 0° | 0.00 |
| 2 | C1-C2-O4-C5 -178°; C2-O4-C5-C6 -93°; C7-C8-C9-O10 -1° | 0.19 |
| 3 | C1-C2-O4-C5 -180°; C2-O4-C5-C6 -49°; C7-C8-C9-O10 -179° | 3.97 |
| 4 | C1-C2-O4-C5 -180°; C2-O4-C5-C6 -126°; C7-C8-C9-O10 -179° | 4.42 |
| 5 | C1-C2-O4-C5 -1°; C2-O4-C5-C6 93°; C7-C8-C9-O10 -1° | 4.67 |

**CC(=O)Oc1ccc(CN)cn1**

| conformer | shape | relative energy (kcal/mol) |
| --- | --- | --- |
| 1 | C1-C2-O4-C5 178°; C2-O4-C5-C6 80°; C7-C8-C9-N10 -45°; C8-C9-N10-H20 -67° | 0.00 |
| 2 | C1-C2-O4-C5 -178°; C2-O4-C5-C6 -77°; C7-C8-C9-N10 -50°; C8-C9-N10-H20 175° | 0.06 |
| 3 | C1-C2-O4-C5 -177°; C2-O4-C5-C6 -64°; C7-C8-C9-N10 79°; C8-C9-N10-H20 56° | 0.59 |
| 4 | C1-C2-O4-C5 -178°; C2-O4-C5-C6 -72°; C7-C8-C9-N10 -81°; C8-C9-N10-H20 59° | 0.67 |
| 5 | C1-C2-O4-C5 -178°; C2-O4-C5-C6 -62°; C7-C8-C9-N10 -143°; C8-C9-N10-H20 66° | 0.80 |

**CC(=O)Oc1ccc(Cc2ccccc2)nc1**

| conformer | shape | relative energy (kcal/mol) |
| --- | --- | --- |
| 1 | C1-C2-O4-C5 -179°; C2-O4-C5-C6 -57°; C7-C8-C9-C10 -65°; C8-C9-C10-C11 113° | 0.00 |
| 2 | C1-C2-O4-C5 -179°; C2-O4-C5-C6 -59°; C7-C8-C9-C10 63°; C8-C9-C10-C11 -115° | 0.09 |
| 3 | C1-C2-O4-C5 -179°; C2-O4-C5-C6 -60°; C7-C8-C9-C10 51°; C8-C9-C10-C11 57° | 0.11 |
| 4 | C1-C2-O4-C5 -179°; C2-O4-C5-C6 -118°; C7-C8-C9-C10 -20°; C8-C9-C10-C11 104° | 0.20 |
| 5 | C1-C2-O4-C5 180°; C2-O4-C5-C6 -110°; C7-C8-C9-C10 -83°; C8-C9-C10-C11 -63° | 0.28 |

**CC(=O)Oc1ccc(Cl)nc1**

| conformer | shape | relative energy (kcal/mol) |
| --- | --- | --- |
| 1 | C1-C2-O4-C5 179°; C2-O4-C5-C6 -124° | 0.00 |
| 2 | C1-C2-O4-C5 1°; C2-O4-C5-C6 -96° | 4.44 |

**CC(=O)Oc1ccc(F)nc1**

| conformer | shape | relative energy (kcal/mol) |
| --- | --- | --- |
| 1 | C1-C2-O4-C5 -178°; C2-O4-C5-C6 121° | 0.00 |
| 2 | C1-C2-O4-C5 1°; C2-O4-C5-C6 -95° | 4.38 |

**CC(=O)Oc1ccc(O)cn1**

| conformer | shape | relative energy (kcal/mol) |
| --- | --- | --- |
| 1 | C1-C2-O4-C5 -178°; C2-O4-C5-C6 -78°; C7-C8-O9-H17 180° | 0.00 |
| 2 | C1-C2-O4-C5 15°; C2-O4-C5-C6 -128°; C7-C8-O9-H17 -179° | 2.89 |
| 3 | C1-C2-O4-C5 16°; C2-O4-C5-C6 -130°; C7-C8-O9-H17 -1° | 3.38 |